## Computed molecules in contact (isolated molecules, best geometry found, against the relaxed molecules far apart, ±0.1 kcal/mol)

pair                                               energy gained on contact (kcal/mol)  closest contact
C=CC=N with fluoromethane, CF                      3.3                                  H···F 2.35 Å
C[C@@H](Br)N=O with hydrogen bromide, Br           4.2                                  N···H 2.12 Å
O=[N+]([O-])C=S with fluoromethane, CF             4.5                                  N···F 2.78 Å
C/N=C(/C)CO with chlorobenzene, Clc1ccccc1         5.0                                  H···C 2.56 Å
COC(=N)CO with chlorobenzene, Clc1ccccc1           5.6                                  H···C 2.56 Å
N#C/C=C/CBr with methanol, CO                      5.8                                  H···O 2.32 Å
C1=C([C@@H]2CO2)C1 with 2-pyridone, O=c1cccc[nH]1  10.8                                 O···H 1.86 Å
formate, O=C[O-] with pyrrole, c1cc[nH]c1          24.0                                 O···H 1.68 Å